Vibrations (computed, isolated molecules, harmonic)

CN[C@@]1(S[C@H]2CNC[C@@H]2C(=O)OC)Cc2cncnc2C1, C14H20N4O2S:

Harmonic vibrations (cm^-1): 19, 34, 49, 51, 68, 92, 100, 119, 138, 159, 173, 182, 200, 216, 229, 257, 277, 311, 316, 325, 351, 362, 391, 396, 407, 484, 518, 533, 551, 598, 628, 660, 670, 742, 747, 752, 756, 788, 806, 825, 861, 892, 922, 927, 946, 953, 957, 985, 1000, 1006, 1025, 1039, 1042, 1078, 1082, 1111, 1118, 1126, 1152, 1162, 1172, 1189, 1191, 1199, 1204, 1217, 1228, 1231, 1238, 1260, 1267, 1291, 1297, 1305, 1312, 1336, 1340, 1355, 1364, 1410, 1433, 1458, 1474, 1476, 1483, 1485, 1487, 1493, 1501, 1501, 1506, 1511, 1515, 1530, 1614, 1641, 1774, 3007, 3034, 3038, 3043, 3050, 3064, 3068, 3083, 3090, 3096, 3112, 3124, 3130, 3133, 3153, 3170, 3181, 3188, 3526, 3528
Zero-point energy: 895.9 kJ/mol
Entropy at 298.15 K (vibrations below 60 cm^-1 counted as 60): 611.9 J/(mol K)
Rotational constants (GHz): 0.386, 0.259, 0.178

CC[C@@H]1NC(=O)[C@@H]1[S@@](C)=O, C6H11NO2S:

Harmonic vibrations (cm^-1): 62, 79, 98, 116, 144, 220, 234, 242, 263, 288, 358, 386, 440, 461, 542, 633, 700, 740, 771, 812, 897, 945, 964, 969, 981, 1030, 1081, 1109, 1111, 1146, 1163, 1202, 1235, 1280, 1309, 1338, 1355, 1386, 1419, 1425, 1460, 1473, 1491, 1510, 1513, 1845, 3036, 3038, 3048, 3059, 3091, 3102, 3113, 3126, 3146, 3160, 3625
Zero-point energy: 447.2 kJ/mol
Entropy at 298.15 K (vibrations below 60 cm^-1 counted as 60): 438.1 J/(mol K)
Rotational constants (GHz): 1.522, 0.981, 0.643

CC[C@@H]1NC(=O)[C@@H]1[S@](C)=O, C6H11NO2S:

Harmonic vibrations (cm^-1): 74, 87, 95, 128, 142, 202, 226, 235, 264, 328, 358, 385, 437, 480, 523, 643, 695, 726, 759, 810, 880, 944, 959, 970, 990, 1018, 1077, 1109, 1117, 1144, 1168, 1203, 1231, 1280, 1311, 1338, 1353, 1389, 1419, 1431, 1459, 1474, 1496, 1510, 1514, 1851, 3034, 3036, 3042, 3044, 3097, 3105, 3120, 3126, 3152, 3164, 3628
Zero-point energy: 447.3 kJ/mol
Entropy at 298.15 K (vibrations below 60 cm^-1 counted as 60): 435.2 J/(mol K)
Rotational constants (GHz): 1.708, 0.933, 0.703

CC[C@@H]1NC(=O)[C@H]1[S@](C)=O, C6H11NO2S:

Harmonic vibrations (cm^-1): 58, 72, 99, 130, 149, 196, 234, 237, 273, 301, 365, 385, 409, 448, 539, 614, 704, 743, 784, 868, 882, 939, 965, 978, 996, 1018, 1083, 1110, 1122, 1135, 1160, 1195, 1238, 1277, 1298, 1337, 1340, 1395, 1419, 1430, 1461, 1472, 1496, 1508, 1514, 1846, 3034, 3038, 3044, 3048, 3078, 3096, 3118, 3130, 3145, 3160, 3620
Zero-point energy: 447.0 kJ/mol
Entropy at 298.15 K (vibrations below 60 cm^-1 counted as 60): 438.9 J/(mol K)
Rotational constants (GHz): 1.354, 1.072, 0.658

COC(=O)CO[P@@](=O)(O)OC, C4H9O6P:

Harmonic vibrations (cm^-1): 33, 63, 73, 101, 125, 146, 164, 204, 226, 243, 285, 349, 373, 403, 486, 519, 535, 573, 593, 719, 782, 861, 919, 984, 1023, 1046, 1117, 1153, 1164, 1186, 1194, 1222, 1223, 1290, 1301, 1316, 1428, 1473, 1486, 1487, 1499, 1507, 1510, 1517, 1788, 3057, 3071, 3074, 3139, 3141, 3160, 3174, 3192, 3665
Zero-point energy: 396.9 kJ/mol
Entropy at 298.15 K (vibrations below 60 cm^-1 counted as 60): 466.8 J/(mol K)
Rotational constants (GHz): 2.601, 0.522, 0.488